# Computed geometry and vibrations (gas phase, Å, at the energy minimum)

## CC(=O)[C@H]1CSCCCN1, C7H13NOS

Vibrational wavenumbers, cm⁻¹: 70, 86, 131, 159, 167, 230, 247, 276, 323, 393, 407, 453, 537, 563, 616, 668, 748, 778, 818, 844, 878, 911, 950, 973, 1007, 1028, 1055, 1091, 1131, 1188, 1200, 1211, 1224, 1241, 1272, 1298, 1308, 1331, 1363, 1389, 1397, 1401, 1453, 1460, 1477, 1489, 1495, 1517, 1521, 1768, 2962, 2969, 3041, 3047, 3051, 3059, 3064, 3089, 3110, 3116, 3122, 3162, 3516
Zero-point energy: 124.2 kcal/mol
Entropy at 298.15 K (vibrations below 60 cm^-1 counted as 60): 420.2 J/(mol K)
Rotational constants (GHz): 1.824, 0.831, 0.621

23
C7H13NOS
H -0.2892 1.8751 1.7264
C 1.6914 -1.1243 0.7043
H -0.7774 2.3274 -0.5314
H -2.7208 0.0044 -0.4015
N -0.5100 -0.1528 1.0944
O 1.6598 -1.5091 1.8525
C -1.0318 1.1897 1.2954
H -0.1869 -0.5457 1.9703
H -2.3057 2.5712 0.2818
S -1.0650 0.0904 -2.1495
H -1.8425 1.0991 2.0194
C 2.8527 -1.4456 -0.1994
H -0.5144 -1.8650 -0.8561
H 3.0582 -0.6343 -0.8957
H 3.7274 -1.6583 0.4073
H 2.6137 -2.3339 -0.7851
H 0.9979 0.6746 -0.1509
C 0.0116 -0.9568 -1.1505
C 0.5503 -0.2922 0.1226
H -2.9474 1.2974 -1.5791
C -2.2141 0.8014 -0.9434
H 0.8149 -1.2229 -1.8382
C -1.5726 1.8102 0.0064

## NCc1cc(Oc2ccccc2)no1, C10H10N2O2

Vibrational wavenumbers, cm⁻¹: 17, 33, 46, 83, 133, 206, 251, 269, 295, 377, 402, 417, 451, 494, 596, 621, 636, 689, 701, 715, 748, 792, 802, 840, 848, 879, 904, 924, 961, 982, 1002, 1006, 1021, 1044, 1054, 1095, 1108, 1144, 1167, 1172, 1184, 1244, 1313, 1322, 1348, 1372, 1398, 1483, 1487, 1492, 1530, 1542, 1643, 1649, 1662, 1672, 3066, 3118, 3188, 3197, 3207, 3214, 3219, 3286, 3504, 3589
Zero-point energy: 118.4 kcal/mol
Entropy at 298.15 K (vibrations below 60 cm^-1 counted as 60): 457.9 J/(mol K)
Rotational constants (GHz): 2.470, 0.301, 0.292

24
C10H10N2O2
C -1.2541 1.6448 0.6344
C -1.5830 1.1131 1.8351
C 2.2348 -2.3704 -2.8761
C 0.8962 -2.5475 -2.5383
C 2.8607 -1.1584 -2.6115
C 2.1541 -0.1232 -2.0073
O -1.0268 -0.1053 1.9700
H 2.7853 -3.1735 -3.3444
H -0.8475 2.4724 4.0413
H 3.8992 -1.0145 -2.8723
O 0.1287 0.7694 -1.1579
H -0.8582 -1.6459 -1.6670
H 2.6174 0.8283 -1.7918
C -0.4395 0.6369 0.0510
H -2.8503 2.5432 2.7148
H -3.1664 0.8936 3.2203
C -2.3732 1.6076 3.0005
H -1.1681 0.9524 4.5065
N -1.6005 1.8207 4.2195
N -0.2856 -0.4082 0.8197
C 0.8244 -0.3208 -1.6789
H 0.4055 -3.4880 -2.7441
H -1.5321 2.5935 0.2157
C 0.1789 -1.5203 -1.9391

## N#Cc1nnncc1[C@H](O)C#N, C6H3N5O

Vibrational wavenumbers, cm⁻¹: 33, 82, 112, 126, 186, 224, 250, 284, 344, 374, 380, 464, 526, 569, 597, 617, 685, 785, 818, 870, 933, 959, 982, 1082, 1114, 1190, 1232, 1259, 1326, 1351, 1392, 1424, 1578, 1593, 2289, 2290, 3036, 3228, 3836
Zero-point energy: 57.8 kcal/mol
Entropy at 298.15 K (vibrations below 60 cm^-1 counted as 60): 423.6 J/(mol K)
Rotational constants (GHz): 1.296, 0.889, 0.619

15
C6H3N5O
N 1.9189 -1.3588 -2.0634
H 0.1217 2.3915 -0.2399
C -0.2187 0.2904 0.1001
O 2.0029 1.0116 0.3730
N -2.8389 1.0541 -0.0347
C -0.6032 1.6014 -0.1187
N -1.8868 1.9611 -0.1849
H 1.3403 -0.8599 0.9840
C 1.6008 -0.8312 -1.0855
N -0.7387 -3.0871 0.7404
C -1.2725 -0.5947 0.2572
C 1.2258 -0.1408 0.1674
C -1.0275 -1.9889 0.5176
N -2.5546 -0.2123 0.1915
H 2.9305 0.7636 0.3959

## C#CCC1=C[C@H](C(F)F)C1, C8H8F2

Vibrational wavenumbers, cm⁻¹: 40, 58, 86, 137, 184, 295, 323, 329, 354, 431, 485, 524, 582, 650, 657, 721, 815, 896, 906, 945, 966, 988, 1002, 1079, 1102, 1120, 1181, 1194, 1218, 1226, 1239, 1307, 1327, 1333, 1388, 1445, 1468, 1484, 1684, 2179, 3037, 3062, 3081, 3089, 3094, 3118, 3210, 3463
Zero-point energy: 86.5 kcal/mol
Entropy at 298.15 K (vibrations below 60 cm^-1 counted as 60): 413.9 J/(mol K)
Rotational constants (GHz): 2.787, 0.635, 0.591

18
C8H8F2
H 0.3380 -1.6574 1.2716
C -3.4884 0.5209 0.1866
H 0.7686 -0.4305 -2.2477
H -1.0229 2.2141 1.3628
F 1.8461 -2.0804 -1.9622
H 1.5899 1.8363 0.0535
C -2.4541 0.8107 0.7319
C 1.1233 0.8692 0.1722
H -1.2278 0.8277 2.4229
H -4.4050 0.2742 -0.2886
C 1.6549 -0.7580 -1.7028
C 0.2167 -1.0100 0.4046
F 2.7299 -0.0969 -2.2141
C -1.1799 1.1353 1.3754
H 2.4632 -0.9073 0.2494
C 1.5599 -0.5257 -0.2261
H -0.4787 -1.4750 -0.2944
C -0.0338 0.4525 0.7052

## CC(=O)O/N=C/C=C/c1ccc(N)cc1, C11H12N2O2

Vibrational wavenumbers, cm⁻¹: 25, 41, 46, 64, 128, 144, 146, 192, 207, 244, 296, 308, 331, 386, 405, 424, 425, 474, 521, 533, 572, 584, 610, 633, 655, 731, 810, 825, 833, 854, 870, 872, 952, 965, 972, 994, 1009, 1030, 1031, 1068, 1088, 1148, 1183, 1199, 1240, 1253, 1282, 1317, 1328, 1344, 1362, 1383, 1408, 1472, 1473, 1483, 1558, 1622, 1638, 1655, 1670, 1684, 1832, 3074, 3129, 3139, 3151, 3171, 3173, 3183, 3186, 3188, 3197, 3575, 3680
Zero-point energy: 133.9 kcal/mol
Entropy at 298.15 K (vibrations below 60 cm^-1 counted as 60): 507.9 J/(mol K)
Rotational constants (GHz): 2.952, 0.154, 0.147

27
C11H12N2O2
H 4.7016 -3.6369 -1.1366
C -1.6901 1.5866 0.3468
C 3.4839 -2.0612 -1.5353
H 2.3080 0.9935 -2.4080
H -1.6256 2.4930 -0.2500
H -3.7844 1.1453 3.4934
C 2.3570 0.0406 -1.8967
O -5.2381 3.4883 2.0710
H 4.1462 -0.5546 -2.9157
C 3.3974 -0.8287 -2.1841
H -4.7830 0.4278 2.2509
H -5.5455 1.4441 3.5063
C 0.3059 0.6777 -0.6950
H 0.7232 -1.8120 0.4132
C 1.3700 -0.2803 -0.9602
O -3.4563 2.5858 1.1723
C -4.5125 2.5364 2.0445
C -4.6695 1.3047 2.8832
H 2.5491 -3.3516 -0.0927
N 4.4894 -2.9665 -1.8555
C 1.4654 -1.5218 -0.3176
H 5.3208 -2.5563 -2.2451
C -0.7058 0.5461 0.1835
H -0.8206 -0.3341 0.8020
C 2.4985 -2.3960 -0.5984
H 0.3514 1.5943 -1.2758
N -2.6364 1.4361 1.1995